Vibrations, calculated (isolated molecules, harmonic)

C#C[C@@](O)(N(C)/C=N/O)[C@]1(C)[C@H](F)[C@]1(O)[N+](=O)[O-], C9H12FN3O5:

Frequencies (harmonic, cm-1): 21, 48, 54, 89, 118, 121, 148, 154, 182, 193, 206, 210, 223, 236, 263, 288, 298, 314, 324, 348, 366, 396, 415, 430, 432, 454, 474, 510, 527, 542, 555, 608, 629, 655, 668, 682, 735, 783, 848, 899, 917, 960, 969, 980, 1022, 1031, 1076, 1101, 1114, 1154, 1159, 1167, 1209, 1259, 1265, 1305, 1310, 1357, 1362, 1381, 1413, 1427, 1444, 1467, 1480, 1498, 1503, 1508, 1522, 1617, 1696, 2170, 3017, 3064, 3116, 3144, 3166, 3171, 3178, 3179, 3456, 3709, 3745, 3857
Zero-point energy: 138.8 kcal/mol
Entropy at 298.15 K (vibrations below 60 cm^-1 counted as 60): 574.8 J/(mol K)
Rotational constants (GHz): 0.768, 0.290, 0.279

C#C[C@@](O)(c1cccc(N)c1)[C@@]12SCNC[C@]1(OC)NCO[C@H]2O, C16H21N3O4S:

Frequencies (harmonic, cm-1): 22, 38, 59, 65, 76, 107, 136, 144, 159, 174, 184, 204, 214, 233, 245, 261, 268, 274, 299, 307, 317, 349, 364, 375, 381, 398, 414, 420, 431, 463, 475, 496, 512, 541, 544, 581, 584, 614, 633, 641, 652, 660, 663, 679, 696, 708, 723, 768, 790, 792, 823, 836, 864, 879, 884, 900, 909, 930, 958, 984, 992, 995, 1015, 1018, 1039, 1060, 1084, 1088, 1102, 1107, 1124, 1138, 1146, 1156, 1180, 1187, 1188, 1196, 1216, 1221, 1234, 1257, 1308, 1320, 1324, 1334, 1354, 1364, 1368, 1386, 1401, 1410, 1446, 1464, 1471, 1477, 1492, 1495, 1511, 1516, 1524, 1529, 1536, 1551, 1640, 1654, 1670, 2151, 3040, 3045, 3053, 3056, 3090, 3112, 3119, 3125, 3153, 3154, 3174, 3193, 3197, 3247, 3452, 3558, 3565, 3577, 3598, 3648, 3668
Zero-point energy: 230.7 kcal/mol
Entropy at 298.15 K (vibrations below 60 cm^-1 counted as 60): 638.3 J/(mol K)
Rotational constants (GHz): 0.385, 0.201, 0.182

C#C[C@@H](O)C(C)(C)C[Si@@](C)(CN)n1cncn1, C11H20N4OSi:

Frequencies (harmonic, cm-1): 36, 44, 48, 77, 89, 104, 121, 140, 150, 168, 189, 202, 220, 240, 246, 268, 274, 289, 291, 314, 326, 361, 372, 392, 393, 465, 511, 562, 589, 627, 645, 673, 676, 691, 694, 721, 734, 789, 799, 809, 826, 860, 882, 908, 921, 961, 967, 972, 990, 1004, 1017, 1031, 1072, 1088, 1105, 1130, 1138, 1170, 1184, 1220, 1230, 1277, 1292, 1294, 1301, 1307, 1324, 1348, 1352, 1361, 1405, 1414, 1423, 1428, 1450, 1466, 1478, 1483, 1494, 1499, 1512, 1521, 1541, 1661, 2171, 2997, 2999, 3027, 3032, 3040, 3045, 3075, 3080, 3104, 3105, 3112, 3117, 3122, 3150, 3260, 3264, 3427, 3460, 3497, 3578
Zero-point energy: 193.4 kcal/mol
Entropy at 298.15 K (vibrations below 60 cm^-1 counted as 60): 592.9 J/(mol K)
Rotational constants (GHz): 0.824, 0.265, 0.244

C#C[C@@H](O)[C@@H](/C=C/CC)c1cc(C(F)(F)F)ccc1CC, C17H19F3O:

Frequencies (harmonic, cm-1): 3, 15, 30, 44, 56, 65, 75, 96, 109, 120, 139, 164, 170, 208, 218, 222, 241, 252, 264, 290, 299, 328, 338, 362, 396, 408, 434, 457, 479, 535, 557, 581, 588, 617, 646, 654, 674, 678, 698, 750, 770, 785, 792, 803, 848, 851, 866, 916, 936, 946, 980, 985, 1003, 1024, 1045, 1068, 1070, 1089, 1095, 1102, 1105, 1146, 1160, 1174, 1198, 1203, 1236, 1252, 1263, 1274, 1288, 1310, 1323, 1335, 1340, 1352, 1361, 1362, 1368, 1389, 1412, 1414, 1418, 1454, 1490, 1504, 1505, 1505, 1512, 1520, 1545, 1628, 1667, 1720, 2170, 3016, 3030, 3038, 3038, 3049, 3071, 3075, 3086, 3114, 3117, 3120, 3121, 3136, 3152, 3177, 3210, 3212, 3458, 3838
Zero-point energy: 201.8 kcal/mol
Entropy at 298.15 K (vibrations below 60 cm^-1 counted as 60): 649.7 J/(mol K)
Rotational constants (GHz): 0.321, 0.233, 0.200

C#C[C@@H](O)[C@H](/C=C\CC)c1cc(C(F)(F)F)ccc1CC, C17H19F3O:

Frequencies (harmonic, cm-1): 6, 18, 21, 35, 49, 66, 76, 85, 118, 126, 150, 159, 192, 207, 227, 248, 252, 280, 294, 314, 320, 338, 390, 393, 405, 411, 464, 487, 509, 522, 536, 565, 586, 596, 619, 648, 658, 664, 671, 730, 747, 758, 791, 806, 818, 857, 882, 919, 943, 949, 981, 1002, 1007, 1027, 1040, 1069, 1080, 1098, 1100, 1106, 1109, 1134, 1160, 1175, 1199, 1204, 1241, 1251, 1270, 1280, 1291, 1303, 1314, 1318, 1343, 1360, 1365, 1368, 1382, 1413, 1418, 1428, 1447, 1454, 1489, 1497, 1506, 1511, 1515, 1517, 1546, 1629, 1668, 1700, 2181, 3004, 3022, 3037, 3040, 3042, 3059, 3093, 3116, 3118, 3122, 3122, 3131, 3138, 3155, 3187, 3203, 3218, 3462, 3775
Zero-point energy: 202.2 kcal/mol
Entropy at 298.15 K (vibrations below 60 cm^-1 counted as 60): 643.3 J/(mol K)
Rotational constants (GHz): 0.386, 0.184, 0.174

C#C[C@@H](O)[C@H](F)n1nnnc1OCCN, C7H10FN5O2:

Frequencies (harmonic, cm-1): 42, 57, 79, 100, 115, 135, 153, 188, 219, 234, 243, 289, 317, 336, 361, 418, 447, 494, 562, 576, 656, 680, 700, 709, 726, 755, 781, 848, 870, 894, 898, 963, 997, 1006, 1036, 1080, 1109, 1114, 1129, 1169, 1175, 1241, 1290, 1306, 1306, 1331, 1338, 1347, 1380, 1399, 1418, 1440, 1494, 1496, 1511, 1522, 1621, 1661, 2185, 3000, 3021, 3081, 3110, 3114, 3144, 3463, 3494, 3508, 3583
Zero-point energy: 119.3 kcal/mol
Entropy at 298.15 K (vibrations below 60 cm^-1 counted as 60): 498.0 J/(mol K)
Rotational constants (GHz): 0.871, 0.491, 0.374